Computed bonds broken and formed (isolated molecules, 298.15 K, bond dissociation enthalpies in kJ/mol, from a machine-learned potential, ±2 kJ/mol)

CC(C)C1CCCCC1C1CC1 + hydrogen fluoride, F → fluorocyclopropane, FC1CC1 + isopropylcyclohexane, CC(C)C1CCCCC1: ΔH 62.6 kJ/mol
  broken: C-C in CC(C)C1CCCCC1C1CC1 405.9, F-H in hydrogen fluoride, F 570.3
  formed: C-F in fluorocyclopropane, FC1CC1 501.2, C-H in isopropylcyclohexane, CC(C)C1CCCCC1 412.4

Brc1ccoc1 + ammonia, N → Nc1cocc1Br + hydrogen, [H][H]: ΔH 62.8 kJ/mol
  broken: C-H in Brc1ccoc1 507.7, N-H in ammonia, N 448.6
  formed: C-N in Nc1cocc1Br 458.1, H-H in hydrogen, [H][H] 435.4

COC(=O)c1ccc2nc(OC)[nH]c2c1 + water, O → COC(=O)O + COc1nc2ccccc2[nH]1: ΔH 12.7 kJ/mol
  broken: C-C in COC(=O)c1ccc2nc(OC)[nH]c2c1 458.2, O-H in water, O 496.4
  formed: C-O in COC(=O)O 468.3, C-H in COc1nc2ccccc2[nH]1 473.6